Computed reaction thermochemistry (gas phase, 298.15 K, from a machine-learned potential, ±0.8 kcal/mol)

reaction	type	ΔH (kcal/mol)
CC(=O)Oc1ccc(S(=O)(=O)CCl)s1 + Cl (hydrogen chloride) = CC(=O)Oc1ccc(S(C)(=O)=O)s1 + ClCl (chlorine)	reverse of the chlorination of a saturated carbon	22.8
CS(=O)(=O)c1ccc(OC(=O)CCl)s1 + Cl (hydrogen chloride) = CC(=O)Oc1ccc(S(C)(=O)=O)s1 + ClCl (chlorine)	reverse of the chlorination of a saturated carbon	21.8
CC(=O)Oc1sc(S(C)(=O)=O)cc1[N+](=O)[O-] + O (water) = CC(=O)Oc1ccc(S(C)(=O)=O)s1 + O[N+](=O)[O-] (nitric acid)	reverse of the nitration of the aromatic ring with nitric acid	25.8
CC(=O)Oc1cc(Cl)c(S(C)(=O)=O)s1 + Cl (hydrogen chloride) = CC(=O)Oc1ccc(S(C)(=O)=O)s1 + ClCl (chlorine)	reverse of the chlorination of the aromatic ring	25.6
CC(=O)Oc1cc([N+](=O)[O-])c(S(C)(=O)=O)s1 + O (water) = CC(=O)Oc1ccc(S(C)(=O)=O)s1 + O[N+](=O)[O-] (nitric acid)	reverse of the nitration of the aromatic ring with nitric acid	22.8
CC (ethane) + CS(=O)(=O)c1ccc(OC=O)s1 = CC(=O)Oc1ccc(S(C)(=O)=O)s1 + C (methane)	reverse of the exchange of groups with methane	-10.9
CC(=O)Oc1sc(S(C)(=O)=O)cc1Cl + Cl (hydrogen chloride) = CC(=O)Oc1ccc(S(C)(=O)=O)s1 + ClCl (chlorine)	reverse of the chlorination of the aromatic ring	26.6
CC(=O)O (acetic acid) + CS(=O)(=O)c1ccc(O)s1 = CC(=O)Oc1ccc(S(C)(=O)=O)s1 + O (water)	reverse of the hydrolysis of the C(=O)-O bond	2.1
CC (ethane) + O=COc1cccs1 = CC(=O)Oc1cccs1 (2-acetoxythiophene) + C (methane)	reverse of the exchange of groups with methane	-10.2
CC(=O)Oc1cc([N+](=O)[O-])cs1 + O (water) = CC(=O)Oc1cccs1 (2-acetoxythiophene) + O[N+](=O)[O-] (nitric acid)	reverse of the nitration of the aromatic ring with nitric acid	28.7
O=C(CCl)Oc1cccs1 + Cl (hydrogen chloride) = CC(=O)Oc1cccs1 (2-acetoxythiophene) + ClCl (chlorine)	reverse of the chlorination of a saturated carbon	22.4
CC(=O)O (acetic acid) + Oc1cccs1 (2-hydroxythiophene) = CC(=O)Oc1cccs1 (2-acetoxythiophene) + O (water)	reverse of the hydrolysis of the C(=O)-O bond	1.6
CC(=O)Oc1ccc([N+](=O)[O-])s1 + O (water) = CC(=O)Oc1cccs1 (2-acetoxythiophene) + O[N+](=O)[O-] (nitric acid)	reverse of the nitration of the aromatic ring with nitric acid	27.0
CC(=O)Oc1sccc1Cl + Cl (hydrogen chloride) = CC(=O)Oc1cccs1 (2-acetoxythiophene) + ClCl (chlorine)	reverse of the chlorination of the aromatic ring	27.5
CC(=O)Oc1cc(Cl)cs1 + Cl (hydrogen chloride) = CC(=O)Oc1cccs1 (2-acetoxythiophene) + ClCl (chlorine)	reverse of the chlorination of the aromatic ring	27.6
CC(=O)c1sc(-c2ccccc2)cc1Cl + Cl (hydrogen chloride) = CC(=O)c1ccc(-c2ccccc2)s1 + ClCl (chlorine)	reverse of the chlorination of the aromatic ring	26.5
CC(O)c1ccc(-c2ccccc2)s1 = CC(=O)c1ccc(-c2ccccc2)s1 + [H][H] (hydrogen)	reverse of the hydrogenation of the C=O bond	10.7
CC(=O)c1cc([N+](=O)[O-])c(-c2ccccc2)s1 + O (water) = CC(=O)c1ccc(-c2ccccc2)s1 + O[N+](=O)[O-] (nitric acid)	reverse of the nitration of the aromatic ring with nitric acid	25.2
O=C(CCl)c1ccc(-c2ccccc2)s1 + Cl (hydrogen chloride) = CC(=O)c1ccc(-c2ccccc2)s1 + ClCl (chlorine)	reverse of the chlorination of a saturated carbon	24.1
CC(O)(O)c1ccc(-c2ccccc2)s1 = CC(=O)c1ccc(-c2ccccc2)s1 + O (water)	reverse of the hydration of the carbonyl group	1.1
CC (ethane) + O=Cc1ccc(-c2ccccc2)s1 = CC(=O)c1ccc(-c2ccccc2)s1 + C (methane)	reverse of the exchange of groups with methane	-9.8
CC(=NO)c1ccc(-c2ccccc2)s1 + O (water) = CC(=O)c1ccc(-c2ccccc2)s1 + NO (hydroxylamine)	reverse of the oxime formation	9.9
CN=C(C)c1ccc(-c2ccccc2)s1 + O (water) = CC(=O)c1ccc(-c2ccccc2)s1 + CN (methylamine)	reverse of the imine formation with methylamine	-2.2